**Proton affinities, calculated (gas phase, 298.15 K, machine-learned potential, ±0.03 eV)**

CCOC(=O)c1c(C(=O)OC2CCCNCC2)cnnc1B(O)O:

| ion formed | atom | proton affinity (eV) |
| --- | --- | --- |
| CCOC(=O)c1c(C(=O)OC2CCCNCC2)cn[nH+]c1B(O)O | N | 9.791 |
| CCOC(=O)c1c(C(=O)OC2CCC[NH2+]CC2)cnnc1B(O)O | N | 9.791 |
| CCOC(=O)c1c(C(=O)OC2CCCNCC2)c[nH+]nc1B(O)O | N | 9.531 |
| CCOC(=O)c1c(C(=[OH+])OC2CCCNCC2)cnnc1B(O)O | O | 9.161 |
| CCOC(=[OH+])c1c(C(=O)OC2CCCNCC2)cnnc1B(O)O | O | 8.951 |

CC#CNC(=S)NC(N)=O:

| ion formed | atom | proton affinity (eV) |
| --- | --- | --- |
| CC#CNC(=[SH+])NC(N)=O | S | 9.361 |
| CC#CNC(=S)NC(N)=[OH+] | O | 9.254 |

CN=C(CP(C)C)OC:

| ion formed | atom | proton affinity (eV) |
| --- | --- | --- |
| C[NH+]=C(CP(C)C)OC | N | 10.145 |
| CN=C(C[PH+](C)C)OC | P | 9.938 |
| CN=C(CP(C)C)[OH+]C | O | 8.609 |

N#CCCC(=O)NCOc1ccccc1:

| ion formed | atom | proton affinity (eV) |
| --- | --- | --- |
| N#CCCC(=[OH+])NCOc1ccccc1 | O | 9.107 |
| N#CCCC(=O)NC[OH+]c1ccccc1 | O | 8.852 |

CC(NC(=O)c1ccccc1)C(C)(C)C:

| ion formed | atom | proton affinity (eV) |
| --- | --- | --- |
| CC(NC(=[OH+])c1ccccc1)C(C)(C)C | O | 9.623 |